Proton affinity by substituent, calculated (gas phase, 298.15 K, from a machine-learned potential, ±3 kJ/mol)

{"substituent": "ethyl", "molecule": "CCC(NC(=O)c1ccccc1)C(C)C", "product": "CCC(NC(=[OH+])c1ccccc1)C(C)C", "proton_affinity_kj_per_mol": 931.4}
{"substituent": "amino", "molecule": "CC(C)C(N)NC(=O)c1ccccc1", "product": "CC(C)C(N)NC(=[OH+])c1ccccc1", "proton_affinity_kj_per_mol": 924.4}
{"substituent": "cyclopropyl", "molecule": "CC(C)C(NC(=O)c1ccccc1)C1CC1", "product": "CC(C)C(NC(=[OH+])c1ccccc1)C1CC1", "proton_affinity_kj_per_mol": 931.5}
{"substituent": "ethynyl", "molecule": "C#CC(NC(=O)c1ccccc1)C(C)C", "product": "C#CC(NC(=[OH+])c1ccccc1)C(C)C", "proton_affinity_kj_per_mol": 911.1}
{"substituent": "nitro", "molecule": "CC(C)C(NC(=O)c1ccccc1)[N+](=O)[O-]", "product": "CC(C)C(NC(=[OH+])c1ccccc1)[N+](=O)[O-]", "proton_affinity_kj_per_mol": 877.2}
{"substituent": "chloro", "molecule": "CC(C)C(Cl)NC(=O)c1ccccc1", "product": "CC(C)C(Cl)NC(=[OH+])c1ccccc1", "proton_affinity_kj_per_mol": 897.0}
{"substituent": "vinyl", "molecule": "C=CC(NC(=O)c1ccccc1)C(C)C", "product": "C=CC(NC(=[OH+])c1ccccc1)C(C)C", "proton_affinity_kj_per_mol": 927.5}
{"substituent": "acetyl", "molecule": "CC(=O)C(NC(=O)c1ccccc1)C(C)C", "product": "CC(=O)C(NC(=[OH+])c1ccccc1)C(C)C", "proton_affinity_kj_per_mol": 921.7}
{"substituent": "hydroxymethyl", "molecule": "CC(C)C(CO)NC(=O)c1ccccc1", "product": "CC(C)C(CO)NC(=[OH+])c1ccccc1", "proton_affinity_kj_per_mol": 947.6}
{"substituent": "hydroxy", "molecule": "CC(C)C(O)NC(=O)c1ccccc1", "product": "CC(C)C(O)NC(=[OH+])c1ccccc1", "proton_affinity_kj_per_mol": 900.8}
{"substituent": "tert-butyl", "molecule": "CC(C)C(NC(=O)c1ccccc1)C(C)(C)C", "product": "CC(C)C(NC(=[OH+])c1ccccc1)C(C)(C)C", "proton_affinity_kj_per_mol": 932.4}
{"substituent": "methoxy", "molecule": "COC(NC(=O)c1ccccc1)C(C)C", "product": "COC(NC(=[OH+])c1ccccc1)C(C)C", "proton_affinity_kj_per_mol": 925.0}
{"substituent": "methylthio", "molecule": "CSC(NC(=O)c1ccccc1)C(C)C", "product": "CSC(NC(=[OH+])c1ccccc1)C(C)C", "proton_affinity_kj_per_mol": 920.8}
{"substituent": "trifluoromethyl", "molecule": "CC(C)C(NC(=O)c1ccccc1)C(F)(F)F", "product": "CC(C)C(NC(=[OH+])c1ccccc1)C(F)(F)F", "proton_affinity_kj_per_mol": 893.2}
{"substituent": "fluoro", "molecule": "CC(C)C(F)NC(=O)c1ccccc1", "product": "CC(C)C(F)NC(=[OH+])c1ccccc1", "proton_affinity_kj_per_mol": 893.7}
{"substituent": "methoxycarbonyl", "molecule": "COC(=O)C(NC(=O)c1ccccc1)C(C)C", "product": "COC(=O)C(NC(=[OH+])c1ccccc1)C(C)C", "proton_affinity_kj_per_mol": 921.2}
{"substituent": "bromo", "molecule": "CC(C)C(Br)NC(=O)c1ccccc1", "product": "CC(C)C(Br)NC(=[OH+])c1ccccc1", "proton_affinity_kj_per_mol": 895.0}
{"substituent": "aminomethyl", "molecule": "CC(C)C(CN)NC(=O)c1ccccc1", "product": "CC(C)C(CN)NC(=[OH+])c1ccccc1", "proton_affinity_kj_per_mol": 944.4}
{"substituent": "methyl", "molecule": "CC(C)C(C)NC(=O)c1ccccc1", "product": "CC(C)C(C)NC(=[OH+])c1ccccc1", "proton_affinity_kj_per_mol": 926.5}
{"substituent": "H", "molecule": "CC(C)CNC(=O)c1ccccc1", "product": "CC(C)CNC(=[OH+])c1ccccc1", "proton_affinity_kj_per_mol": 920.4}